Effects of one substituent (computed, gas phase, 298.15 K, from a machine-learned potential, ±0.02 eV)

**Bond dissociation enthalpy**

| substituent | molecule | product | bond dissociation enthalpy (eV) |
| --- | --- | --- | --- |
| aminomethyl | CC(=O)OCOC(=O)c1cccc(CN)c1 | CC(=O)OCOC(=O)c1[c]ccc(CN)c1 + [H] | 4.952 |
| carboxy | CC(=O)OCOC(=O)c1cccc(C(=O)O)c1 | CC(=O)OCOC(=O)c1[c]ccc(C(=O)O)c1 + [H] | 4.957 |
| cyclopropyl | CC(=O)OCOC(=O)c1cccc(C2CC2)c1 | CC(=O)OCOC(=O)c1[c]ccc(C2CC2)c1 + [H] | 4.963 |
| chloro | CC(=O)OCOC(=O)c1cccc(Cl)c1 | CC(=O)OCOC(=O)c1[c]ccc(Cl)c1 + [H] | 4.978 |
| mercapto | CC(=O)OCOC(=O)c1cccc(S)c1 | CC(=O)OCOC(=O)c1[c]ccc(S)c1 + [H] | 4.978 |

| substituent | molecule | product | bond dissociation enthalpy (eV) |
| --- | --- | --- | --- |
| cyano | C=CCC(=N)OCC#N | C=CCC(=N)[O] + [CH2]C#N | 3.029 |
| dimethylphosphino | C=CCC(=N)OCP(C)C | C=CCC(=N)[O] + [CH2]P(C)C | 3.227 |
| trimethylsilyl | C=CCC(=N)OC[Si](C)(C)C | C=CCC(=N)[O] + [CH2][Si](C)(C)C | 3.270 |
| H | C=CCC(=N)OC | C=CCC(=N)[O] + [CH3] | 3.451 |
| fluoromethyl | C=CCC(=N)OCCF | C=CCC(=N)[O] + [CH2]CF | 3.530 |

**Proton affinity**

| substituent | molecule | product | proton affinity (eV) |
| --- | --- | --- | --- |
| methoxy | COCNC(=O)OCOC | COCNC(=O)[OH+]COC | 8.301 |
| vinyl | C=CCOC(=O)NCOC | C=CC[OH+]C(=O)NCOC | 8.354 |
| isopropyl | COCNC(=O)OCC(C)C | COCNC(=O)[OH+]CC(C)C | 8.409 |
| cyclopropyl | COCNC(=O)OCC1CC1 | COCNC(=O)[OH+]CC1CC1 | 8.459 |
| tert-butyl | COCNC(=O)OCC(C)(C)C | COCNC(=O)[OH+]CC(C)(C)C | 8.509 |